Computed positions (Å), relaxed molecules. Atoms in the order of the SMILES, hydrogens last

FC(F)(F)c1ccccn1:

atom x y z
F1 -2.07 2.12 -0.01
C2 -0.82 1.98 0.43
F3 -0.07 2.90 -0.19
F4 -0.82 2.27 1.73
C5 -0.30 0.59 0.16
C6 0.82 0.38 -0.62
C7 1.24 -0.93 -0.81
C8 0.52 -1.96 -0.21
C9 -0.59 -1.63 0.56
N10 -1.00 -0.38 0.75
H11 1.34 1.21 -1.07
H12 2.11 -1.15 -1.42
H13 0.81 -2.99 -0.33
H14 -1.17 -2.40 1.05

Angles: F1–C2–F3 107°, F1–C2–F4 107°, F1–C2–C5 111°, F3–C2–F4 108°, F3–C2–C5 111°, F4–C2–C5 112°, C2–C5–C6 121°, C2–C5–N10 114°, C6–C5–N10 124°, C5–C6–C7 118°, C6–C7–C8 119°, C7–C8–C9 118°, C8–C9–N10 123°, C5–N10–C9 117°

C#CC(=O)CCC(=O)CC(=O)O:

atom x y z
C1 -2.86 3.11 -1.71
C2 -2.00 2.47 -1.16
C3 -0.99 1.67 -0.47
O4 0.19 1.79 -0.71
C5 -1.52 0.70 0.56
C6 -0.37 -0.03 1.23
C7 0.39 -0.89 0.25
O8 -0.17 -1.40 -0.70
C9 1.87 -1.06 0.51
C10 2.59 -2.24 -0.14
O11 3.64 -2.63 0.30
O12 2.02 -2.77 -1.22
H13 -3.60 3.68 -2.21
H14 -2.12 1.24 1.28
H15 -2.18 0.00 0.05
H16 0.31 0.67 1.71
H17 -0.75 -0.70 2.01
H18 2.34 -0.15 0.14
H19 2.07 -1.09 1.58
H20 1.14 -2.37 -1.34

Angles: C1–C2–C3 178°, C2–C3–O4 122°, C2–C3–C5 116°, O4–C3–C5 123°, C3–C5–C6 110°, C5–C6–C7 112°, C6–C7–O8 121°, C6–C7–C9 116°, O8–C7–C9 123°, C7–C9–C10 118°, C9–C10–O11 120°, C9–C10–O12 117°, O11–C10–O12 123°